# Acidities, calculated (isolated molecules, 298.15 K, from a machine-learned potential, ±0.03 eV)

## CCCC(=O)c1cccc(C(C)=O)c1

| ion formed | atom | deprotonation enthalpy (eV) |
| --- | --- | --- |
| CC[CH-]C(=O)c1cccc(C(C)=O)c1 | C | 15.360 |
| [CH2-]C(=O)c1cccc(C(=O)CCC)c1 | C | 15.468 |

## CP(C)CC(=NO)c1ccc(C(F)(F)F)cc1

| ion formed | atom | deprotonation enthalpy (eV) |
| --- | --- | --- |
| CP(C)CC(=N[O-])c1ccc(C(F)(F)F)cc1 | O | 14.786 |

## CC1CCCCC1=O

| ion formed | atom | deprotonation enthalpy (eV) |
| --- | --- | --- |
| C[C-]1CCCCC1=O | C | 15.955 |
| CC1CCC[CH-]C1=O | C | 15.993 |

## O=C(c1ccoc1)C1CCOC([N+](=O)[O-])C1

| ion formed | atom | deprotonation enthalpy (eV) |
| --- | --- | --- |
| O=C(c1ccoc1)C1CCO[C-]([N+](=O)[O-])C1 | C | 15.194 |
| O=C(c1ccoc1)[C-]1CCOC([N+](=O)[O-])C1 | C | 15.299 |

## CCCCOP(=O)(O)O

| ion formed | atom | deprotonation enthalpy (eV) |
| --- | --- | --- |
| CCCCOP(=O)([O-])O | O | 14.251 |

## COC(=O)C(O)C(NO)c1cccnc1

| ion formed | atom | deprotonation enthalpy (eV) |
| --- | --- | --- |
| COC(=O)C([O-])C(NO)c1cccnc1 | O | 15.221 |
| COC(=O)C(O)C([N-]O)c1cccnc1 | N | 15.621 |
| COC(=O)[C-](O)C(NO)c1cccnc1 | C | 15.641 |